Conformers (computed, isolated molecules, atoms numbered as in the SMILES, hydrogens last, ±0.4 kJ/mol)

O=C(CB(O)O)Nc1csc2cc3cccnc3cc12

| conformer | shape | energy above the lowest (kJ/mol) |
| --- | --- | --- |
| 1 | O1-C2-C3-B4 -42°; C2-C3-B4-O5 27°; C3-B4-O5-H23 -3°; C3-B4-O6-H24 -178°; O1-C2-N7-C8 1°; hydrogen bond O5-H···O1 1.90 Å | 0.0 |
| 2 | O1-C2-C3-B4 -43°; C2-C3-B4-O5 -156°; C3-B4-O5-H23 2°; C3-B4-O6-H24 -2°; O1-C2-N7-C8 0°; hydrogen bond O6-H···O1 1.91 Å | 13.9 |
| 3 | O1-C2-C3-B4 -98°; C2-C3-B4-O5 165°; C3-B4-O5-H23 179°; C3-B4-O6-H24 2°; O1-C2-N7-C8 -4° | 21.5 |
| 4 | O1-C2-C3-B4 71°; C2-C3-B4-O5 -126°; C3-B4-O5-H23 -180°; C3-B4-O6-H24 -177°; O1-C2-N7-C8 -174° | 45.5 |
| 5 | O1-C2-C3-B4 -36°; C2-C3-B4-O5 -70°; C3-B4-O5-H23 176°; C3-B4-O6-H24 -178°; O1-C2-N7-C8 -175° | 51.5 |

C=C[C@H](O/C=C\C(C)C)c1ccc(N)cc1

| conformer | shape | energy above the lowest (kJ/mol) |
| --- | --- | --- |
| 1 | C1-C2-C3-O4 -124°; C2-C3-O4-C5 171°; C3-O4-C5-C6 159°; C5-C6-C7-C8 114°; C2-C3-C10-C11 -90° | 0.0 |
| 2 | C1-C2-C3-O4 -122°; C2-C3-O4-C5 69°; C3-O4-C5-C6 177°; C5-C6-C7-C8 -126°; C2-C3-C10-C11 -92° | 1.6 |
| 3 | C1-C2-C3-O4 -123°; C2-C3-O4-C5 68°; C3-O4-C5-C6 167°; C5-C6-C7-C8 -125°; C2-C3-C10-C11 -87° | 1.7 |
| 4 | C1-C2-C3-O4 -122°; C2-C3-O4-C5 69°; C3-O4-C5-C6 173°; C5-C6-C7-C8 128°; C2-C3-C10-C11 83° | 1.8 |
| 5 | C1-C2-C3-O4 -120°; C2-C3-O4-C5 70°; C3-O4-C5-C6 -165°; C5-C6-C7-C8 -123°; C2-C3-C10-C11 -33° | 2.1 |

NCc1ccccc1COc1cnc2ncsc2c1

| conformer | shape | energy above the lowest (kJ/mol) |
| --- | --- | --- |
| 1 | H20-N1-C2-C3 62°; N1-C2-C3-C4 -119°; C7-C8-C9-O10 -26°; C8-C9-O10-C11 -74°; C9-O10-C11-C12 -175° | 0.0 |
| 2 | H20-N1-C2-C3 -63°; N1-C2-C3-C4 106°; C7-C8-C9-O10 -22°; C8-C9-O10-C11 -73°; C9-O10-C11-C12 -4° | 0.9 |
| 3 | H20-N1-C2-C3 61°; N1-C2-C3-C4 -108°; C7-C8-C9-O10 -102°; C8-C9-O10-C11 -179°; C9-O10-C11-C12 -178° | 1.7 |
| 4 | H20-N1-C2-C3 69°; N1-C2-C3-C4 -116°; C7-C8-C9-O10 -130°; C8-C9-O10-C11 68°; C9-O10-C11-C12 -176° | 3.7 |
| 5 | H20-N1-C2-C3 -179°; N1-C2-C3-C4 119°; C7-C8-C9-O10 26°; C8-C9-O10-C11 -179°; C9-O10-C11-C12 0° | 5.6 |